Interaction energies of C[C@@H](F)N(C)C and CC#N, N···C (computed, gas phase, molecules kept rigid in the shapes that they have in contact, zero with the same shapes far apart, ±0.4 kJ/mol)

distance (Å)  energy (kJ/mol)
2.94          -11
3.14          -18
3.34          -19
3.54          -18
3.74          -16
4.04          -13
4.34          -9
4.84          -6
5.34          -3
6.34          -1
7.34          -1
9.34          0